Computed isomers (isolated molecules, 298.15 K)

**C9H18FNO2 (±0.6 kcal/mol)**

isomer,ΔH relative to the lowest isomer listed (kcal/mol)
CC(C)(C)NCO[C@H]1CC[C@]1(O)F,25.0
CC(C)(C)[C@H](CCO)C(=O)NCF,0.0
C[C@]1(N)CC[C@@H](CO)C[C@@H](F)CO1,18.3

**C8H13BrO (±0.5 kcal/mol)**

isomer,ΔH relative to the lowest isomer listed (kcal/mol)
CC(=O)C[C@H](Br)C1CCC1,6.6
Br[C@H](CC1CCC1)[C@@H]1CO1,36.6
C=C(C)C[C@H](Br)CC(C)=O,0.0
CC(=O)CC[C@H](Br)C1CC1,7.1

**C13H17NO2 (±0.3 kcal/mol)**

isomer,ΔH relative to the lowest isomer listed (kcal/mol)
CC(C)CC(=O)/C=C(/O)c1ccc(N)cc1,13.8
CC(C)CC(=O)/C=C(\O)c1ccc(N)cc1,0.0

**C6H11NO3 (±0.5 kcal/mol)**

isomer,ΔH relative to the lowest isomer listed (kcal/mol)
N[C@H]1C[C@@H](C(=O)CO)CO1,0.0
C[C@H]1C[C@@H](CO)[C@@H]1[N+](=O)[O-],65.3
CO[C@H]1OCC[C@H]1/C=N/O,42.2
O=[N+]([O-])[C@H]1CCCCCO1,56.0